## Calculated tautomeric equilibria (isolated molecules, 298.15 K, ±0.5 kcal/mol)

| tautomer A | tautomer B | ΔH (A to B) (kcal/mol) | ΔG (A to B) (kcal/mol) | B at equilibrium (%) |
| --- | --- | --- | --- | --- |
| CC(O)=NC1OC(=O)C=C1S | CC(=O)Nc1oc(O)cc1S | 7.9 | 6.7 | <1 |
| C=C(O)NC1OC(=O)CC1=S | CC(=O)Nc1oc(O)cc1S | -12.0 | -12.8 | >99 |
| C=C(O)Nc1oc(O)cc1S | CC(=O)Nc1oc(O)cc1S | -24.1 | -24.1 | >99 |
| C=C(O)NC1=C(S)CC(=O)O1 | CC(=O)Nc1oc(O)cc1S | -11.1 | -11.9 | >99 |